Calculated positions (Å) and forces (eV/Å, ±0.009), a distorted molecule. Atoms in the order of the SMILES, hydrogens last

## O=C(CC1CC1)OP(=O)(O)O

Energy above the relaxed shape: 1.241 eV

atom,x (Å),y (Å),z (Å),Fx (eV/Å),Fy (eV/Å),Fz (eV/Å)
O1,0.904,-1.262,-0.036,0.832,0.515,0.183
C2,0.641,-0.095,-0.249,-4.331,-1.639,-0.734
C3,-0.884,0.380,-0.470,2.258,-0.322,0.657
C4,-1.874,-0.731,-0.213,1.978,1.932,0.613
C5,-3.171,-0.333,0.315,-5.365,2.612,-3.945
C6,-2.297,-0.926,1.202,2.373,-2.334,4.442
O7,1.459,0.884,-0.432,2.516,1.140,0.075
P8,3.105,0.549,-0.569,-1.212,4.119,6.302
O9,3.388,0.254,-1.884,1.496,-1.807,-5.479
O10,3.408,-0.327,0.679,-1.013,-1.988,-0.535
O11,3.752,1.936,-0.006,-1.305,-2.095,0.255
H12,-0.951,1.221,0.244,-0.480,-0.267,-0.395
H13,-0.916,0.781,-1.494,-0.083,-0.071,0.323
H14,-1.749,-1.553,-0.834,-0.112,-1.383,-0.873
H15,-3.388,0.777,0.321,0.244,-1.449,0.205
H16,-4.023,-0.913,-0.150,0.836,0.741,1.012
H17,-1.838,-0.263,1.991,-0.389,-0.984,-0.976
H18,-2.542,-1.966,1.568,0.527,1.346,-0.453
H19,2.831,-1.163,0.611,0.855,1.430,0.232
H20,4.150,2.440,-0.693,0.377,0.505,-0.908